Acidities (calculated, isolated molecules, 298.15 K, machine-learned potential, ±1.9 kJ/mol)

**CSCC=NCS**

| ion formed | atom | deprotonation enthalpy (kJ/mol) |
| --- | --- | --- |
| CSCC=NC[S-] | S | 1449 |

**CSCN=CCCO**

| ion formed | atom | deprotonation enthalpy (kJ/mol) |
| --- | --- | --- |
| CSCN=CCC[O-] | O | 1538 |

**CSCN=CCO**

| ion formed | atom | deprotonation enthalpy (kJ/mol) |
| --- | --- | --- |
| CSCN=CC[O-] | O | 1550 |

**CSCN=CC[N+](=O)[O-]**

| ion formed | atom | deprotonation enthalpy (kJ/mol) |
| --- | --- | --- |
| CSCN=C[CH-][N+](=O)[O-] | C | 1387 |